Conformers (computed, isolated molecules, atoms numbered as in the SMILES, hydrogens last, ±0.004 eV)

O=C(O)c1ccc2ccncc2c1Br

{"conformer": "1", "shape": "O1-C2-O3-H15 1°; O1-C2-C4-C5 -145°", "energy_above_the_lowest_ev": 0.000}
{"conformer": "2", "shape": "O1-C2-O3-H15 175°; O1-C2-C4-C5 28°", "energy_above_the_lowest_ev": 0.113}

C=CCCC(=O)O[C@@H](C=C)[N+](=O)[O-]

{"conformer": "1", "shape": "C1-C2-C3-C4 -116°; C2-C3-C4-C5 -67°; C3-C4-C5-O6 -13°; C4-C5-O7-C8 174°; C5-O7-C8-C9 168°", "energy_above_the_lowest_ev": 0.000}
{"conformer": "2", "shape": "C1-C2-C3-C4 119°; C2-C3-C4-C5 70°; C3-C4-C5-O6 8°; C4-C5-O7-C8 178°; C5-O7-C8-C9 167°", "energy_above_the_lowest_ev": 0.008}
{"conformer": "3", "shape": "C1-C2-C3-C4 118°; C2-C3-C4-C5 179°; C3-C4-C5-O6 -4°; C4-C5-O7-C8 176°; C5-O7-C8-C9 168°", "energy_above_the_lowest_ev": 0.009}
{"conformer": "4", "shape": "C1-C2-C3-C4 119°; C2-C3-C4-C5 68°; C3-C4-C5-O6 19°; C4-C5-O7-C8 177°; C5-O7-C8-C9 169°", "energy_above_the_lowest_ev": 0.009}
{"conformer": "5", "shape": "C1-C2-C3-C4 -3°; C2-C3-C4-C5 -69°; C3-C4-C5-O6 -37°; C4-C5-O7-C8 176°; C5-O7-C8-C9 166°", "energy_above_the_lowest_ev": 0.014}

C[Si](C)(C)c1ccc(CF)[nH]1

{"conformer": "1", "shape": "C1-Si2-C5-C6 -12°; C7-C8-C9-F10 -117°", "energy_above_the_lowest_ev": 0.000}
{"conformer": "2", "shape": "C1-Si2-C5-C6 -1°; C7-C8-C9-F10 3°", "energy_above_the_lowest_ev": 0.136}

C=CCC[C@@](O)(OC)[N+](=O)[O-]

{"conformer": "1", "shape": "C1-C2-C3-C4 121°; C2-C3-C4-C5 -65°; C3-C4-C5-O6 63°; C4-C5-O6-H19 -63°; C4-C5-O7-C8 -178°", "energy_above_the_lowest_ev": 0.000}
{"conformer": "2", "shape": "C1-C2-C3-C4 -1°; C2-C3-C4-C5 -178°; C3-C4-C5-O6 58°; C4-C5-O6-H19 -126°; C4-C5-O7-C8 -178°; hydrogen bond O6-H···O10 1.88 Å", "energy_above_the_lowest_ev": 0.009}
{"conformer": "3", "shape": "C1-C2-C3-C4 1°; C2-C3-C4-C5 179°; C3-C4-C5-O6 -59°; C4-C5-O6-H19 -124°; C4-C5-O7-C8 -178°; hydrogen bond O6-H···O10 1.87 Å", "energy_above_the_lowest_ev": 0.024}
{"conformer": "4", "shape": "C1-C2-C3-C4 -116°; C2-C3-C4-C5 -179°; C3-C4-C5-O6 -179°; C4-C5-O6-H19 -81°; C4-C5-O7-C8 -175°; hydrogen bond O6-H···O11 2.02 Å", "energy_above_the_lowest_ev": 0.041}
{"conformer": "5", "shape": "C1-C2-C3-C4 -129°; C2-C3-C4-C5 61°; C3-C4-C5-O6 -73°; C4-C5-O6-H19 -116°; C4-C5-O7-C8 -178°; hydrogen bond O6-H···O10 1.85 Å", "energy_above_the_lowest_ev": 0.083}

CC(=O)O[C@@H]1CNCCO1

{"conformer": "1", "shape": "C1-C2-O4-C5 -177°; C2-O4-C5-C6 -85°; O4 on C5 equatorial", "energy_above_the_lowest_ev": 0.000}
{"conformer": "2", "shape": "C1-C2-O4-C5 -176°; C2-O4-C5-C6 -81°", "energy_above_the_lowest_ev": 0.105}
{"conformer": "3", "shape": "C1-C2-O4-C5 -176°; C2-O4-C5-C6 -77°", "energy_above_the_lowest_ev": 0.106}
{"conformer": "4", "shape": "C1-C2-O4-C5 -176°; C2-O4-C5-C6 -83°", "energy_above_the_lowest_ev": 0.140}
{"conformer": "5", "shape": "C1-C2-O4-C5 176°; C2-O4-C5-C6 61°; O4 on C5 equatorial", "energy_above_the_lowest_ev": 0.147}

Fc1ccc([C@@H]2O[C@@H]2C(F)F)cc1

{"conformer": "1", "shape": "C4-C5-C6-O7 174°; O7-C8-C9-F10 -161°", "energy_above_the_lowest_ev": 0.000}
{"conformer": "2", "shape": "C4-C5-C6-O7 -14°; O7-C8-C9-F10 -45°", "energy_above_the_lowest_ev": 0.137}